Heats of reaction, calculated (gas phase, 298.15 K, ±0.5 kcal/mol)

reaction	heat of reaction (kcal/mol)	ΔG (kcal/mol)
ethylamine (CCN) + CSCO ⇌ NCCSCO + methane (C)	-7.1	-3.8
CCSCO + methylamine (CN) ⇌ NCCSCO + methane (C)	-8.3	-5.1
NC(Cl)CSCO + hydrogen chloride (Cl) ⇌ NCCSCO + chlorine (ClCl)	32.0	32.2
NCCSC=O + hydrogen ([H][H]) ⇌ NCCSCO	-13.5	-4.1
NCCS(=O)CO + water (O) ⇌ NCCSCO + hydrogen peroxide (OO)	48.6	47.4
NCCSC(O)Cl + hydrogen chloride (Cl) ⇌ NCCSCO + chlorine (ClCl)	27.5	27.3
CCSCS + methylamine (CN) ⇌ NCCSCS + methane (C)	-5.3	-3.1
NC(Cl)CSCS + hydrogen chloride (Cl) ⇌ NCCSCS + chlorine (ClCl)	33.7	33.1
ethylamine (CCN) + CSCS ⇌ NCCSCS + methane (C)	-4.2	-1.7
NCCS(=O)CS + water (O) ⇌ NCCSCS + hydrogen peroxide (OO)	52.7	50.8
NCCSC(S)Cl + hydrogen chloride (Cl) ⇌ NCCSCS + chlorine (ClCl)	26.3	25.8